Deprotonation enthalpies of NCn1nccc1N, computed (gas phase, 298.15 K, ±0.5 kcal/mol)

ion formed: atom, deprotonation enthalpy (kcal/mol)
- [NH-]c1ccnn1CN: N, 356.9
- [NH-]Cn1nccc1N: N, 372.3